## Effects of one substituent (calculated, isolated molecules, 298.15 K, ±2 kJ/mol)

### Bond dissociation enthalpy

| substituent | molecule | product | bond dissociation enthalpy (kJ/mol) |
| --- | --- | --- | --- |
| aminomethyl | CC(CCN)CCN | CC([CH]CN)CCN + [H] | 408 |
| hydroxy | CC(CO)CCN | CC([CH]O)CCN + [H] | 388 |
| bromo | CC(CBr)CCN | CC([CH]Br)CCN + [H] | 415 |
| acetoxy | CC(=O)OCC(C)CCN | CC(=O)O[CH]C(C)CCN + [H] | 408 |
| cyclopropyl | CC(CCN)CC1CC1 | CC([CH]C1CC1)CCN + [H] | 403 |
| cyano | CC(CC#N)CCN | CC([CH]C#N)CCN + [H] | 391 |
| mercapto | CC(CS)CCN | CC([CH]S)CCN + [H] | 395 |
| acetamido | CC(=O)NCC(C)CCN | CC(=O)N[CH]C(C)CCN + [H] | 399 |
| ethynyl | C#CCC(C)CCN | C#C[CH]C(C)CCN + [H] | 373 |
| methylthio | CSCC(C)CCN | CS[CH]C(C)CCN + [H] | 388 |
| isopropyl | CC(C)CC(C)CCN | CC(C)[CH]C(C)CCN + [H] | 411 |
| methyl | CCC(C)CCN | C[CH]C(C)CCN + [H] | 412 |

| substituent | molecule | product | bond dissociation enthalpy (kJ/mol) |
| --- | --- | --- | --- |
| methoxy | COC(N)C(=O)NCC=O | COC(N)C(=O)N[CH]C=O + [H] | 335 |
| cyclopropyl | NC(C(=O)NCC=O)C1CC1 | NC(C(=O)N[CH]C=O)C1CC1 + [H] | 332 |
| 4-aminophenyl | Nc1ccc(C(N)C(=O)NCC=O)cc1 | Nc1ccc(C(N)C(=O)N[CH]C=O)cc1 + [H] | 332 |
| tert-butyl | CC(C)(C)C(N)C(=O)NCC=O | CC(C)(C)C(N)C(=O)N[CH]C=O + [H] | 332 |
| bromo | NC(Br)C(=O)NCC=O | NC(Br)C(=O)N[CH]C=O + [H] | 339 |
| amino | NC(N)C(=O)NCC=O | NC(N)C(=O)N[CH]C=O + [H] | 335 |
| methyl | CC(N)C(=O)NCC=O | CC(N)C(=O)N[CH]C=O + [H] | 332 |
| hydroxymethyl | NC(CO)C(=O)NCC=O | NC(CO)C(=O)N[CH]C=O + [H] | 339 |
| cyano | N#CC(N)C(=O)NCC=O | N#CC(N)C(=O)N[CH]C=O + [H] | 339 |
| methylsulfonyl | CS(=O)(=O)C(N)C(=O)NCC=O | CS(=O)(=O)C(N)C(=O)N[CH]C=O + [H] | 346 |
| acetoxy | CC(=O)OC(N)C(=O)NCC=O | CC(=O)OC(N)C(=O)N[CH]C=O + [H] | 348 |
| trimethylsilyl | C[Si](C)(C)C(N)C(=O)NCC=O | C[Si](C)(C)C(N)C(=O)N[CH]C=O + [H] | 331 |

### Proton affinity

| substituent | molecule | product | proton affinity (kJ/mol) |
| --- | --- | --- | --- |
| cyano | N#CCOC(=O)CCc1ccccc1 | N#CC[OH+]C(=O)CCc1ccccc1 | 753 |
| hydroxy | O=C(CCc1ccccc1)OCO | O=C(CCc1ccccc1)[OH+]CO | 792 |
| hydroxymethyl | O=C(CCc1ccccc1)OCCO | O=C(CCc1ccccc1)[OH+]CCO | 797 |
| H | COC(=O)CCc1ccccc1 | C[OH+]C(=O)CCc1ccccc1 | 795 |
| isopropyl | CC(C)COC(=O)CCc1ccccc1 | CC(C)C[OH+]C(=O)CCc1ccccc1 | 808 |
| tert-butyl | CC(C)(C)COC(=O)CCc1ccccc1 | CC(C)(C)C[OH+]C(=O)CCc1ccccc1 | 813 |
| methylthio | CSCOC(=O)CCc1ccccc1 | CSC[OH+]C(=O)CCc1ccccc1 | 795 |
| formyl | O=CCOC(=O)CCc1ccccc1 | O=CC[OH+]C(=O)CCc1ccccc1 | 791 |
| phenyl | O=C(CCc1ccccc1)OCc1ccccc1 | O=C(CCc1ccccc1)[OH+]Cc1ccccc1 | 815 |
| carboxy | O=C(O)COC(=O)CCc1ccccc1 | O=C(O)C[OH+]C(=O)CCc1ccccc1 | 791 |
| bromo | O=C(CCc1ccccc1)OCBr | O=C(CCc1ccccc1)[OH+]CBr | 770 |
| cyclopropyl | O=C(CCc1ccccc1)OCC1CC1 | O=C(CCc1ccccc1)[OH+]CC1CC1 | 815 |